Calculated isomers (isolated molecules, 298.15 K)

**C4H7O2P (±1.4 kJ/mol)**

isomer: ΔH relative to the lowest isomer listed (kJ/mol)
C=CC[P@@H]C(=O)O: 0.0
CP(C)C(=O)C=O: 27.8

**C11H7N5S (±1.1 kJ/mol)**

C(=N\c1cnsc1)/c1cncc2ccnnc12: 0.0
C(=N/c1cnsc1)/c1cncc2ccnnc12: 22.0

**C11H17N4OP (±3 kJ/mol)**

Cc1cc(N)c2n[nH]nc2c1OCCP(C)C: 0.0
CN[C@@H]1CC[C@H](P(C)C)[C@H]1C#Cc1nnno1: 288.2

**C9H7NS (±0.9 kJ/mol)**

C#C/C=C\C=N\c1cccs1: 0.0
C#C/C=C/C=N/c1cccs1: 9.6
C#C/C=C/C=N\c1cccs1: 13.1
C#C/C=C\C=N/c1cccs1: 14.5